Bond strengths (calculated, isolated molecules, 298.15 K, ±0.02 eV)

CC(C)(C)CC(=O)CCN:

{"bond": "C-H", "radicals_formed": "[CH2]C(C)(C)CC(=O)CCN + [H]", "bond_dissociation_enthalpy_ev": 4.435}
{"bond": "N-H", "radicals_formed": "CC(C)(C)CC(=O)CC[NH] + [H]", "bond_dissociation_enthalpy_ev": 4.361}
{"bond": "C-H", "radicals_formed": "CC(C)(C)CC(=O)[CH]CN + [H]", "bond_dissociation_enthalpy_ev": 4.037}
{"bond": "C-H", "radicals_formed": "CC(C)(C)[CH]C(=O)CCN + [H]", "bond_dissociation_enthalpy_ev": 4.007}
{"bond": "C-H", "radicals_formed": "CC(C)(C)CC(=O)C[CH]N + [H]", "bond_dissociation_enthalpy_ev": 3.966}
{"bond": "C-N", "radicals_formed": "[CH2]CC(=O)CC(C)(C)C + [NH2]", "bond_dissociation_enthalpy_ev": 3.766}
{"bond": "C-C", "radicals_formed": "[CH3] + C[C](C)CC(=O)CCN", "bond_dissociation_enthalpy_ev": 3.729}
{"bond": "C-C", "radicals_formed": "CC(C)(C)C[C]=O + [CH2]CN", "bond_dissociation_enthalpy_ev": 3.656}
{"bond": "C-C", "radicals_formed": "[CH2]C(C)(C)C + NCC[C]=O", "bond_dissociation_enthalpy_ev": 3.641}
{"bond": "C-C", "radicals_formed": "C[C](C)C + [CH2]C(=O)CCN", "bond_dissociation_enthalpy_ev": 3.487}
{"bond": "C-C", "radicals_formed": "[CH2]C(=O)CC(C)(C)C + [CH2]N", "bond_dissociation_enthalpy_ev": 3.378}

COCC(=O)OCSC:

{"bond": "C-H", "radicals_formed": "[CH2]OCC(=O)OCSC + [H]", "bond_dissociation_enthalpy_ev": 4.204}
{"bond": "C-O", "radicals_formed": "COC[C]=O + CSC[O]", "bond_dissociation_enthalpy_ev": 4.142}
{"bond": "C-H", "radicals_formed": "[CH2]SCOC(=O)COC + [H]", "bond_dissociation_enthalpy_ev": 4.105}
{"bond": "C-H", "radicals_formed": "COCC(=O)O[CH]SC + [H]", "bond_dissociation_enthalpy_ev": 4.082}
{"bond": "C-H", "radicals_formed": "CO[CH]C(=O)OCSC + [H]", "bond_dissociation_enthalpy_ev": 3.777}
{"bond": "C-C", "radicals_formed": "[CH2]OC + CSCO[C]=O", "bond_dissociation_enthalpy_ev": 3.767}
{"bond": "C-O", "radicals_formed": "[CH3] + CSCOC(=O)C[O]", "bond_dissociation_enthalpy_ev": 3.667}
{"bond": "C-O", "radicals_formed": "COCC([O])=O + [CH2]SC", "bond_dissociation_enthalpy_ev": 3.527}
{"bond": "C-O", "radicals_formed": "C[O] + [CH2]C(=O)OCSC", "bond_dissociation_enthalpy_ev": 3.413}
{"bond": "C-S", "radicals_formed": "COCC(=O)OC[S] + [CH3]", "bond_dissociation_enthalpy_ev": 3.164}
{"bond": "C-S", "radicals_formed": "[CH2]OC(=O)COC + C[S]", "bond_dissociation_enthalpy_ev": 3.103}

O=[N+]([O-])c1cc(C(F)(F)F)ccn1:

{"bond": "C-F", "radicals_formed": "O=[N+]([O-])c1cc([C](F)F)ccn1 + [F]", "bond_dissociation_enthalpy_ev": 5.075}
{"bond": "C-H", "radicals_formed": "O=[N+]([O-])c1[c]c(C(F)(F)F)ccn1 + [H]", "bond_dissociation_enthalpy_ev": 5.067}
{"bond": "C-H", "radicals_formed": "O=[N+]([O-])c1cc(C(F)(F)F)[c]cn1 + [H]", "bond_dissociation_enthalpy_ev": 5.029}
{"bond": "C-H", "radicals_formed": "O=[N+]([O-])c1cc(C(F)(F)F)c[c]n1 + [H]", "bond_dissociation_enthalpy_ev": 4.755}
{"bond": "C-C", "radicals_formed": "O=[N+]([O-])c1c[c]ccn1 + F[C](F)F", "bond_dissociation_enthalpy_ev": 4.664}
{"bond": "C-N", "radicals_formed": "O=[N+][O-] + FC(F)(F)c1c[c]ncc1", "bond_dissociation_enthalpy_ev": 2.820}